Computed proton affinities (isolated molecules, 298.15 K, ±1.9 kJ/mol)

CC(C#N)CCC=O

ion formed	atom	proton affinity (kJ/mol)
CC(C#[NH+])CCC=O	N	822
CC(C#N)CCC=[OH+]	O	798

CC(C#N)CCCN

ion formed	atom	proton affinity (kJ/mol)
CC(C#N)CCC[NH3+]	N	938
CC(C#[NH+])CCCN	N	835

CC(C#N)CCCO

ion formed	atom	proton affinity (kJ/mol)
CC(C#N)CCC[OH2+]	O	834
CC(C#[NH+])CCCO	N	825

CC(C#N)CCF

ion formed	atom	proton affinity (kJ/mol)
CC(C#[NH+])CCF	N	809

CC(C#N)CCS

ion formed	atom	proton affinity (kJ/mol)
CC(C#[NH+])CCS	N	814
CC(C#N)CC[SH2+]	S	798

CC(C)C(C)CCC#N

ion formed	atom	proton affinity (kJ/mol)
CC(C)C(C)CCC#[NH+]	N	807

CC(C)C(C)CCC=O

ion formed	atom	proton affinity (kJ/mol)
CC(C)C(C)CCC=[OH+]	O	801

CC(C)C(C)CCCO

ion formed	atom	proton affinity (kJ/mol)
CC(C)C(C)CCC[OH2+]	O	806

CC(C)CCC(C)CN

ion formed	atom	proton affinity (kJ/mol)
CC(C)CCC(C)C[NH3+]	N	933